Conformers (calculated, gas phase, atoms numbered as in the SMILES, hydrogens last, ±0.1 kcal/mol)

FC(F)(F)C/C=C\CC1CC1

conformer: shape, ΔE (kcal/mol)
1: F1-C2-C5-C6 -64°; C2-C5-C6-C7 103°; C6-C7-C8-C9 -119°; C7-C8-C9-C10 -151°, 0.00
2: F1-C2-C5-C6 56°; C2-C5-C6-C7 110°; C6-C7-C8-C9 -127°; C7-C8-C9-C10 83°, 0.16
3: F1-C2-C5-C6 -56°; C2-C5-C6-C7 -115°; C6-C7-C8-C9 -105°; C7-C8-C9-C10 -82°, 0.38
4: F1-C2-C5-C6 57°; C2-C5-C6-C7 116°; C6-C7-C8-C9 107°; C7-C8-C9-C10 -87°, 0.49

FC/C=C/CC1CC1

1: F1-C2-C3-C4 122°; C3-C4-C5-C6 -116°; C4-C5-C6-C7 -154°, 0.00
2: F1-C2-C3-C4 121°; C3-C4-C5-C6 6°; C4-C5-C6-C7 -155°, 0.02
3: F1-C2-C3-C4 121°; C3-C4-C5-C6 122°; C4-C5-C6-C7 -152°, 0.26
4: F1-C2-C3-C4 -119°; C3-C4-C5-C6 112°; C4-C5-C6-C7 -42°, 1.02
5: F1-C2-C3-C4 0°; C3-C4-C5-C6 0°; C4-C5-C6-C7 -38°, 5.52

FC/C=C\CC1CC1

1: F1-C2-C3-C4 -123°; C3-C4-C5-C6 124°; C4-C5-C6-C7 82°, 0.00
2: F1-C2-C3-C4 125°; C3-C4-C5-C6 111°; C4-C5-C6-C7 83°, 0.16
3: F1-C2-C3-C4 119°; C3-C4-C5-C6 -121°; C4-C5-C6-C7 83°, 0.21
4: F1-C2-C3-C4 123°; C3-C4-C5-C6 107°; C4-C5-C6-C7 -157°, 0.22
5: F1-C2-C3-C4 122°; C3-C4-C5-C6 96°; C4-C5-C6-C7 -43°, 0.58

FC/C=C/CCc1ccccc1

1: F1-C2-C3-C4 121°; C3-C4-C5-C6 119°; C4-C5-C6-C7 62°; C5-C6-C7-C8 -101°, 0.00
2: F1-C2-C3-C4 -119°; C3-C4-C5-C6 113°; C4-C5-C6-C7 -67°; C5-C6-C7-C8 103°, 0.11
3: F1-C2-C3-C4 122°; C3-C4-C5-C6 119°; C4-C5-C6-C7 -180°; C5-C6-C7-C8 89°, 0.20
4: F1-C2-C3-C4 0°; C3-C4-C5-C6 0°; C4-C5-C6-C7 180°; C5-C6-C7-C8 -89°, 0.78
5: F1-C2-C3-C4 120°; C3-C4-C5-C6 -4°; C4-C5-C6-C7 -69°; C5-C6-C7-C8 128°, 1.24